## Computed effects of one substituent (isolated molecules, 298.15 K, machine-learned potential, ±2 kJ/mol)

### Bond dissociation enthalpy

{"substituent": "4-fluorophenyl", "molecule": "CS(=O)(=O)c1cc(-c2ccc(F)cc2)[nH]n1", "product": "CS(=O)(=O)C1=N[N]C(c2ccc(F)cc2)=C1 + [H]", "bond_dissociation_enthalpy_kj_per_mol": 420}
{"substituent": "vinyl", "molecule": "C=Cc1cc(S(C)(=O)=O)n[nH]1", "product": "C=CC1=CC(S(C)(=O)=O)=N[N]1 + [H]", "bond_dissociation_enthalpy_kj_per_mol": 425}
{"substituent": "acetoxy", "molecule": "CC(=O)Oc1cc(S(C)(=O)=O)n[nH]1", "product": "CC(=O)OC1=CC(S(C)(=O)=O)=N[N]1 + [H]", "bond_dissociation_enthalpy_kj_per_mol": 436}
{"substituent": "tert-butyl", "molecule": "CC(C)(C)c1cc(S(C)(=O)=O)n[nH]1", "product": "CC(C)(C)C1=CC(S(C)(=O)=O)=N[N]1 + [H]", "bond_dissociation_enthalpy_kj_per_mol": 446}
{"substituent": "ethyl", "molecule": "CCc1cc(S(C)(=O)=O)n[nH]1", "product": "CCC1=CC(S(C)(=O)=O)=N[N]1 + [H]", "bond_dissociation_enthalpy_kj_per_mol": 446}
{"substituent": "benzyl", "molecule": "CS(=O)(=O)c1cc(Cc2ccccc2)[nH]n1", "product": "CS(=O)(=O)C1=N[N]C(Cc2ccccc2)=C1 + [H]", "bond_dissociation_enthalpy_kj_per_mol": 450}
{"substituent": "cyano", "molecule": "CS(=O)(=O)c1cc(C#N)[nH]n1", "product": "CS(=O)(=O)C1=N[N]C(C#N)=C1 + [H]", "bond_dissociation_enthalpy_kj_per_mol": 461}
{"substituent": "H", "molecule": "CS(=O)(=O)c1cc[nH]n1", "product": "CS(=O)(=O)C1=N[N]C=C1 + [H]", "bond_dissociation_enthalpy_kj_per_mol": 465}
{"substituent": "carbamoyl", "molecule": "CS(=O)(=O)c1cc(C(N)=O)[nH]n1", "product": "CS(=O)(=O)C1=N[N]C(C(N)=O)=C1 + [H]", "bond_dissociation_enthalpy_kj_per_mol": 465}
{"substituent": "formyl", "molecule": "CS(=O)(=O)c1cc(C=O)[nH]n1", "product": "CS(=O)(=O)C1=N[N]C(C=O)=C1 + [H]", "bond_dissociation_enthalpy_kj_per_mol": 474}
{"substituent": "nitro", "molecule": "CS(=O)(=O)c1cc([N+](=O)[O-])[nH]n1", "product": "CS(=O)(=O)C1=N[N]C([N+](=O)[O-])=C1 + [H]", "bond_dissociation_enthalpy_kj_per_mol": 480}

{"substituent": "aminomethyl", "molecule": "CN(CCN)C(=O)CCN", "product": "CN([CH]CN)C(=O)CCN + [H]", "bond_dissociation_enthalpy_kj_per_mol": 391}
{"substituent": "H", "molecule": "CC(=O)N(C)CCN", "product": "CC(=O)N(C)[CH]CN + [H]", "bond_dissociation_enthalpy_kj_per_mol": 391}
{"substituent": "dimethylamino", "molecule": "CN(C)CC(=O)N(C)CCN", "product": "CN(C)CC(=O)N(C)[CH]CN + [H]", "bond_dissociation_enthalpy_kj_per_mol": 391}
{"substituent": "isopropenyl", "molecule": "C=C(C)CC(=O)N(C)CCN", "product": "C=C(C)CC(=O)N(C)[CH]CN + [H]", "bond_dissociation_enthalpy_kj_per_mol": 392}
{"substituent": "bromo", "molecule": "CN(CCN)C(=O)CBr", "product": "CN([CH]CN)C(=O)CBr + [H]", "bond_dissociation_enthalpy_kj_per_mol": 392}
{"substituent": "vinyl", "molecule": "C=CCC(=O)N(C)CCN", "product": "C=CCC(=O)N(C)[CH]CN + [H]", "bond_dissociation_enthalpy_kj_per_mol": 393}
{"substituent": "tert-butyl", "molecule": "CN(CCN)C(=O)CC(C)(C)C", "product": "CN([CH]CN)C(=O)CC(C)(C)C + [H]", "bond_dissociation_enthalpy_kj_per_mol": 393}
{"substituent": "methylthio", "molecule": "CSCC(=O)N(C)CCN", "product": "CSCC(=O)N(C)[CH]CN + [H]", "bond_dissociation_enthalpy_kj_per_mol": 394}
{"substituent": "acetamido", "molecule": "CC(=O)NCC(=O)N(C)CCN", "product": "CC(=O)NCC(=O)N(C)[CH]CN + [H]", "bond_dissociation_enthalpy_kj_per_mol": 396}
{"substituent": "hydroxy", "molecule": "CN(CCN)C(=O)CO", "product": "CN([CH]CN)C(=O)CO + [H]", "bond_dissociation_enthalpy_kj_per_mol": 396}
{"substituent": "benzyl", "molecule": "CN(CCN)C(=O)CCc1ccccc1", "product": "CN([CH]CN)C(=O)CCc1ccccc1 + [H]", "bond_dissociation_enthalpy_kj_per_mol": 398}
{"substituent": "trifluoromethyl", "molecule": "CN(CCN)C(=O)CC(F)(F)F", "product": "CN([CH]CN)C(=O)CC(F)(F)F + [H]", "bond_dissociation_enthalpy_kj_per_mol": 398}
{"substituent": "nitro", "molecule": "CN(CCN)C(=O)C[N+](=O)[O-]", "product": "CN([CH]CN)C(=O)C[N+](=O)[O-] + [H]", "bond_dissociation_enthalpy_kj_per_mol": 401}
{"substituent": "fluoro", "molecule": "CN(CCN)C(=O)CF", "product": "CN([CH]CN)C(=O)CF + [H]", "bond_dissociation_enthalpy_kj_per_mol": 401}
{"substituent": "methylsulfonyl", "molecule": "CN(CCN)C(=O)CS(C)(=O)=O", "product": "CN([CH]CN)C(=O)CS(C)(=O)=O + [H]", "bond_dissociation_enthalpy_kj_per_mol": 402}
{"substituent": "carbamoyl", "molecule": "CN(CCN)C(=O)CC(N)=O", "product": "CN([CH]CN)C(=O)CC(N)=O + [H]", "bond_dissociation_enthalpy_kj_per_mol": 402}
{"substituent": "amino", "molecule": "CN(CCN)C(=O)CN", "product": "CN([CH]CN)C(=O)CN + [H]", "bond_dissociation_enthalpy_kj_per_mol": 404}
{"substituent": "carboxy", "molecule": "CN(CCN)C(=O)CC(=O)O", "product": "CN([CH]CN)C(=O)CC(=O)O + [H]", "bond_dissociation_enthalpy_kj_per_mol": 405}
{"substituent": "hydroxymethyl", "molecule": "CN(CCN)C(=O)CCO", "product": "CN([CH]CN)C(=O)CCO + [H]", "bond_dissociation_enthalpy_kj_per_mol": 405}
{"substituent": "acetoxy", "molecule": "CC(=O)OCC(=O)N(C)CCN", "product": "CC(=O)OCC(=O)N(C)[CH]CN + [H]", "bond_dissociation_enthalpy_kj_per_mol": 405}

### Proton affinity

{"substituent": "trifluoromethoxy", "molecule": "NC(=O)C(N)C(=O)NCOC(F)(F)F", "product": "NC(=O)C([NH3+])C(=O)NCOC(F)(F)F", "proton_affinity_kj_per_mol": 884}
{"substituent": "cyano", "molecule": "N#CCNC(=O)C(N)C(N)=O", "product": "N#CCNC(=O)C([NH3+])C(N)=O", "proton_affinity_kj_per_mol": 884}
{"substituent": "bromo", "molecule": "NC(=O)C(N)C(=O)NCBr", "product": "NC(=O)C([NH3+])C(=O)NCBr", "proton_affinity_kj_per_mol": 890}
{"substituent": "trifluoromethyl", "molecule": "NC(=O)C(N)C(=O)NCC(F)(F)F", "product": "NC(=O)C([NH3+])C(=O)NCC(F)(F)F", "proton_affinity_kj_per_mol": 892}
{"substituent": "chloro", "molecule": "NC(=O)C(N)C(=O)NCCl", "product": "NC(=O)C([NH3+])C(=O)NCCl", "proton_affinity_kj_per_mol": 894}
{"substituent": "mercapto", "molecule": "NC(=O)C(N)C(=O)NCS", "product": "NC(=O)C([NH3+])C(=O)NCS", "proton_affinity_kj_per_mol": 899}
{"substituent": "methylthio", "molecule": "CSCNC(=O)C(N)C(N)=O", "product": "CSCNC(=O)C([NH3+])C(N)=O", "proton_affinity_kj_per_mol": 902}
{"substituent": "ethynyl", "molecule": "C#CCNC(=O)C(N)C(N)=O", "product": "C#CCNC(=O)C([NH3+])C(N)=O", "proton_affinity_kj_per_mol": 907}
{"substituent": "hydroxy", "molecule": "NC(=O)C(N)C(=O)NCO", "product": "NC(=O)C([NH3+])C(=O)NCO", "proton_affinity_kj_per_mol": 908}
{"substituent": "H", "molecule": "CNC(=O)C(N)C(N)=O", "product": "CNC(=O)C([NH3+])C(N)=O", "proton_affinity_kj_per_mol": 910}
{"substituent": "vinyl", "molecule": "C=CCNC(=O)C(N)C(N)=O", "product": "C=CCNC(=O)C([NH3+])C(N)=O", "proton_affinity_kj_per_mol": 912}
{"substituent": "methylsulfonyl", "molecule": "CS(=O)(=O)CNC(=O)C(N)C(N)=O", "product": "CS(=O)(=O)CNC(=O)C([NH3+])C(N)=O", "proton_affinity_kj_per_mol": 913}
{"substituent": "phenoxy", "molecule": "NC(=O)C(N)C(=O)NCOc1ccccc1", "product": "NC(=O)C([NH3+])C(=O)NCOc1ccccc1", "proton_affinity_kj_per_mol": 915}
{"substituent": "isopropyl", "molecule": "CC(C)CNC(=O)C(N)C(N)=O", "product": "CC(C)CNC(=O)C([NH3+])C(N)=O", "proton_affinity_kj_per_mol": 916}
{"substituent": "cyclopropyl", "molecule": "NC(=O)C(N)C(=O)NCC1CC1", "product": "NC(=O)C([NH3+])C(=O)NCC1CC1", "proton_affinity_kj_per_mol": 917}
{"substituent": "methoxy", "molecule": "COCNC(=O)C(N)C(N)=O", "product": "COCNC(=O)C([NH3+])C(N)=O", "proton_affinity_kj_per_mol": 920}
{"substituent": "amino", "molecule": "NCNC(=O)C(N)C(N)=O", "product": "NCNC(=O)C([NH3+])C(N)=O", "proton_affinity_kj_per_mol": 925}
{"substituent": "hydroxymethyl", "molecule": "NC(=O)C(N)C(=O)NCCO", "product": "NC(=O)C([NH3+])C(=O)NCCO", "proton_affinity_kj_per_mol": 928}
{"substituent": "acetoxy", "molecule": "CC(=O)OCNC(=O)C(N)C(N)=O", "product": "CC(=O)OCNC(=O)C([NH3+])C(N)=O", "proton_affinity_kj_per_mol": 932}
{"substituent": "dimethylamino", "molecule": "CN(C)CNC(=O)C(N)C(N)=O", "product": "CN(C)CNC(=O)C([NH3+])C(N)=O", "proton_affinity_kj_per_mol": 938}